Electron affinities of radicals, calculated (gas phase, 298.15 K, machine-learned potential, ±0.5 kcal/mol)

radical,anion,electron affinity (kcal/mol)
[NH]c1c[nH]c(CO)n1,[NH-]c1c[nH]c(CO)n1,26.2
NC(=O)[CH]C=CCC1CC1,NC(=O)[CH-]C=CCC1CC1,35.7
[CH2]C(=O)NCCc1cccc(C(C)C)c1,[CH2-]C(=O)NCCc1cccc(C(C)C)c1,41.2
O=C([CH]c1ccccc1)NCO,O=C([CH-]c1ccccc1)NCO,46.2
NC1=C[N]C(CO)=N1,Nc1c[n-]c(CO)n1,49.8
NC(=O)[C]1CCCCC1[N+](=O)[O-],NC(=O)[C-]1CCCCC1[N+](=O)[O-],50.4
O=C(O)[CH]C(O)S,O=C(O)[CH-]C(O)S,56.5
CC(=O)NC(CCO)C(=O)N[CH]S(C)(=O)=O,CC(=O)NC(CCO)C(=O)N[CH-]S(C)(=O)=O,57.0
Nc1c[nH]c(C[O])n1,Nc1c[nH]c(C[O-])n1,57.1
[CH2]C(=O)NC(CCO)C(=O)NCS(C)(=O)=O,[CH2-]C(=O)NC(CCO)C(=O)NCS(C)(=O)=O,59.1
[O]CNC(=O)Cc1ccccc1,O=C(Cc1ccccc1)NC[O-],62.3
CC(=O)[N]CCc1cccc(C(C)C)c1,CC(=O)[N-]CCc1cccc(C(C)C)c1,63.6
[NH]C(=O)CC=CCC1CC1,[NH-]C(=O)CC=CCC1CC1,68.2
[CH2]S(=O)(=O)CNC(=O)C(CCO)NC(C)=O,[CH2-]S(=O)(=O)CNC(=O)C(CCO)NC(C)=O,68.4
CP(CCO)CC(C)(C[O])c1cnnnc1F,CP(CCO)CC(C)(C[O-])c1cnnnc1F,68.9
O=C(O)CC(O)[S],O=C(O)CC(O)[S-],69.9
O=C(Cc1ccccc1)[N]CO,O=C(Cc1ccccc1)[N-]CO,73.3
[NH]C(=O)C1CCCCC1[N+](=O)[O-],[NH-]C(=O)C1CCCCC1[N+](=O)[O-],74.4
CP(CC[O])CC(C)(CO)c1cnnnc1F,CP(CC[O-])CC(C)(CO)c1cnnnc1F,80.1
CC(=O)[N]C(CCO)C(=O)NCS(C)(=O)=O,CC(=O)[N-]C(CCO)C(=O)NCS(C)(=O)=O,86.0
CC(=O)NC(CCO)C(=O)[N]CS(C)(=O)=O,CC(=O)NC(CCO)C(=O)[N-]CS(C)(=O)=O,90.2
[O]C(=O)CC(O)S,O=C([O-])CC(O)S,96.2